## Enthalpies of isomers (calculated, gas phase, 298.15 K, from a machine-learned potential, ±0.009 eV)

### C5H8F3NO

isomer: enthalpy above the lowest of these (eV)
- CC/C(=N/C)OC(F)(F)F: 0.000
- CC/C(=N\C)OC(F)(F)F: 0.003

### C10H11NO

- C=C/C=C(\C#N)C(=O)C1CCC1: 0.000
- C=C/C=C(/C#N)C(=O)C1CCC1: 0.111